Bond lengths and angles, calculated (isolated molecules, atoms numbered as in the SMILES, hydrogens last)

Cc1cccc(CC(=O)[C@@]23CCCC[C@H]2SCC3)c1C

bond: length (Å)
C1-C2: 1.502
C2:C3: 1.392
C3:C4: 1.388
C4:C5: 1.386
C5:C6: 1.396
C6-C7: 1.513
C7-C8: 1.533
C8=O9: 1.212
C8-C10: 1.538
C10-C11: 1.540
C11-C12: 1.531
C12-C13: 1.529
C13-C14: 1.532
C14-C15: 1.517
C15-S16: 1.817
S16-C17: 1.834
C17-C18: 1.535
C6:C19: 1.404
C19-C20: 1.505
C19:C2: 1.406
C15-C10: 1.536
C18-C10: 1.530

angle: value (degrees)
C1-C2-C3: 119.8
C1-C2-C19: 120.3
C3-C2-C19: 119.9
C2-C3-C4: 120.7
C3-C4-C5: 119.4
C4-C5-C6: 121.1
C5-C6-C7: 119.0
C5-C6-C19: 119.5
C7-C6-C19: 121.5
C6-C7-C8: 114.4
C7-C8-O9: 118.7
C7-C8-C10: 119.4
O9-C8-C10: 121.8
C8-C10-C11: 108.5

Cc1cccc(C[C@@H](O)Br)c1

bond: length (Å)
C1-C2: 1.502
C2:C3: 1.395
C3:C4: 1.389
C4:C5: 1.391
C5:C6: 1.396
C6-C7: 1.503
C7-C8: 1.525
C8-O9: 1.373
C8-Br10: 1.994
C6:C11: 1.395
C11:C2: 1.393

angle: value (degrees)
C1-C2-C3: 120.9
C1-C2-C11: 120.5
C3-C2-C11: 118.6
C2-C3-C4: 120.7
C3-C4-C5: 120.1
C4-C5-C6: 120.2
C5-C6-C7: 120.2
C5-C6-C11: 118.9
C7-C6-C11: 120.9
C6-C7-C8: 113.3
C7-C8-O9: 114.1
C7-C8-Br10: 109.5
O9-C8-Br10: 110.6
C6-C11-C2: 121.5